## Tautomeric equilibria (calculated, gas phase, 298.15 K, ±0.014 to 0.03 eV)

{"tautomer_a": "C=CC(N=C(O)c1ccccc1)=C(O)OC", "tautomer_b": "C=CC(NC(=O)c1ccccc1)C(=O)OC", "delta_h_a_to_b_ev": -1.211, "delta_g_a_to_b_ev": -1.252}
{"tautomer_a": "C=CC(NC(=O)c1ccccc1)=C(O)OC", "tautomer_b": "C=CC(NC(=O)c1ccccc1)C(=O)OC", "delta_h_a_to_b_ev": -0.654, "delta_g_a_to_b_ev": -0.702}
{"tautomer_a": "C=CC(N=C(O)c1ccccc1)C(=O)OC", "tautomer_b": "C=CC(NC(=O)c1ccccc1)C(=O)OC", "delta_h_a_to_b_ev": -0.540, "delta_g_a_to_b_ev": -0.581}
{"tautomer_a": "CC(O)=C1C=C(O)C(O)O1", "tautomer_b": "CC(=O)C1CC(O)C(=O)O1", "delta_h_a_to_b_ev": -1.057, "delta_g_a_to_b_ev": -1.063}
{"tautomer_a": "CC(=O)C1CC(=O)C(O)O1", "tautomer_b": "CC(=O)C1CC(O)C(=O)O1", "delta_h_a_to_b_ev": -0.582, "delta_g_a_to_b_ev": -0.596}
{"tautomer_a": "CC(O)=C1CC(=O)C(O)O1", "tautomer_b": "CC(=O)C1CC(O)C(=O)O1", "delta_h_a_to_b_ev": -0.963, "delta_g_a_to_b_ev": -0.947}
{"tautomer_a": "C=C(O)C1CC(=O)C(O)O1", "tautomer_b": "CC(=O)C1CC(O)C(=O)O1", "delta_h_a_to_b_ev": -1.053, "delta_g_a_to_b_ev": -1.088}
{"tautomer_a": "OC(=CF)c1cccc(Cc2ccccc2)c1", "tautomer_b": "O=C(CF)c1cccc(Cc2ccccc2)c1", "delta_h_a_to_b_ev": -0.363, "delta_g_a_to_b_ev": -0.377}
{"tautomer_a": "C=C(O)C[SiH2]OC", "tautomer_b": "CO[SiH2]CC(C)=O", "delta_h_a_to_b_ev": -0.544, "delta_g_a_to_b_ev": -0.581}
{"tautomer_a": "CO[SiH2]C=C(C)O", "tautomer_b": "CO[SiH2]CC(C)=O", "delta_h_a_to_b_ev": -0.277, "delta_g_a_to_b_ev": -0.305}
{"tautomer_a": "C#Cc1ccc(OC(=C)O)s1", "tautomer_b": "C#Cc1ccc(OC(C)=O)s1", "delta_h_a_to_b_ev": -1.124, "delta_g_a_to_b_ev": -1.138}
{"tautomer_a": "C=C(C)C=C(O)NC", "tautomer_b": "C=C(C)CC(=O)NC", "delta_h_a_to_b_ev": -0.872, "delta_g_a_to_b_ev": -0.927}
{"tautomer_a": "C=C(C)CC(O)=NC", "tautomer_b": "C=C(C)CC(=O)NC", "delta_h_a_to_b_ev": -0.609, "delta_g_a_to_b_ev": -0.639}
{"tautomer_a": "N#CC1CCC(=[N+]([O-])O)C1", "tautomer_b": "N#CC1CCC([N+](=O)[O-])C1", "delta_h_a_to_b_ev": -0.440, "delta_g_a_to_b_ev": -0.423}